**Computed conformers (gas phase, atoms numbered as in the SMILES, hydrogens last, machine-learned potential, ±0.1 kcal/mol)**

C=CC/C=C(\O)COC

conformer	shape	ΔE (kcal/mol)
1	C1-C2-C3-C4 119°; C2-C3-C4-C5 111°; C4-C5-O6-H16 166°; C4-C5-C7-O8 -138°; C5-C7-O8-C9 71°; hydrogen bond O6-H···O8 2.17 Å	0.00
2	C1-C2-C3-C4 -8°; C2-C3-C4-C5 120°; C4-C5-O6-H16 -166°; C4-C5-C7-O8 138°; C5-C7-O8-C9 -71°; hydrogen bond O6-H···O8 2.16 Å	0.01
3	C1-C2-C3-C4 -120°; C2-C3-C4-C5 124°; C4-C5-O6-H16 -165°; C4-C5-C7-O8 138°; C5-C7-O8-C9 -71°; hydrogen bond O6-H···O8 2.16 Å	0.44
4	C1-C2-C3-C4 -118°; C2-C3-C4-C5 -121°; C4-C5-O6-H16 162°; C4-C5-C7-O8 -141°; C5-C7-O8-C9 -172°; hydrogen bond O6-H···O8 2.08 Å	0.76
5	C1-C2-C3-C4 9°; C2-C3-C4-C5 -121°; C4-C5-O6-H16 161°; C4-C5-C7-O8 -141°; C5-C7-O8-C9 -172°; hydrogen bond O6-H···O8 2.09 Å	0.93

C=CC/C=C(/O)Cc1ccc(F)cc1

conformer	shape	ΔE (kcal/mol)
1	C1-C2-C3-C4 11°; C2-C3-C4-C5 -105°; C4-C5-O6-H21 -2°; C4-C5-C7-C8 109°; C5-C7-C8-C9 -84°	0.00
2	C1-C2-C3-C4 -8°; C2-C3-C4-C5 108°; C4-C5-O6-H21 2°; C4-C5-C7-C8 -108°; C5-C7-C8-C9 -104°	0.03
3	C1-C2-C3-C4 118°; C2-C3-C4-C5 109°; C4-C5-O6-H21 5°; C4-C5-C7-C8 -102°; C5-C7-C8-C9 -84°	0.45
4	C1-C2-C3-C4 -9°; C2-C3-C4-C5 106°; C4-C5-O6-H21 -5°; C4-C5-C7-C8 98°; C5-C7-C8-C9 70°	0.67
5	C1-C2-C3-C4 118°; C2-C3-C4-C5 118°; C4-C5-O6-H21 -3°; C4-C5-C7-C8 101°; C5-C7-C8-C9 72°	0.83

C=CC/C=C(\O)Cc1ccc(N)cc1

conformer	shape	ΔE (kcal/mol)
1	C1-C2-C3-C4 -122°; C2-C3-C4-C5 57°; C4-C5-O6-H21 -15°; C4-C5-C7-C8 -1°; C5-C7-C8-C9 90°	0.00
2	C1-C2-C3-C4 116°; C2-C3-C4-C5 117°; C4-C5-O6-H21 -161°; C4-C5-C7-C8 128°; C5-C7-C8-C9 117°	0.64
3	C1-C2-C3-C4 118°; C2-C3-C4-C5 115°; C4-C5-O6-H21 160°; C4-C5-C7-C8 -127°; C5-C7-C8-C9 61°	0.68
4	C1-C2-C3-C4 -8°; C2-C3-C4-C5 120°; C4-C5-O6-H21 -161°; C4-C5-C7-C8 128°; C5-C7-C8-C9 -48°	0.77
5	C1-C2-C3-C4 7°; C2-C3-C4-C5 -115°; C4-C5-O6-H21 -161°; C4-C5-C7-C8 127°; C5-C7-C8-C9 116°	0.87

C=CCC/C(O)=C/C(=C)C

conformer	shape	ΔE (kcal/mol)
1	C1-C2-C3-C4 119°; C2-C3-C4-C5 62°; C3-C4-C5-O6 60°; C4-C5-O6-H18 -175°; C5-C7-C8-C9 43°	0.00
2	C1-C2-C3-C4 117°; C2-C3-C4-C5 -62°; C3-C4-C5-O6 -61°; C4-C5-O6-H18 -177°; C5-C7-C8-C9 43°	0.02
3	C1-C2-C3-C4 119°; C2-C3-C4-C5 63°; C3-C4-C5-O6 61°; C4-C5-O6-H18 176°; C5-C7-C8-C9 -43°	0.05
4	C1-C2-C3-C4 116°; C2-C3-C4-C5 176°; C3-C4-C5-O6 -65°; C4-C5-O6-H18 174°; C5-C7-C8-C9 -43°	0.10
5	C1-C2-C3-C4 120°; C2-C3-C4-C5 180°; C3-C4-C5-O6 65°; C4-C5-O6-H18 -175°; C5-C7-C8-C9 44°	0.25

C=CCC/C(O)=C/C(F)(F)F

conformer	shape	ΔE (kcal/mol)
1	C1-C2-C3-C4 118°; C2-C3-C4-C5 -62°; C3-C4-C5-O6 -61°; C4-C5-O6-H19 179°; C5-C7-C8-F9 -4°	0.00
2	C1-C2-C3-C4 118°; C2-C3-C4-C5 63°; C3-C4-C5-O6 63°; C4-C5-O6-H19 180°; C5-C7-C8-F9 125°	0.14
3	C1-C2-C3-C4 117°; C2-C3-C4-C5 178°; C3-C4-C5-O6 -65°; C4-C5-O6-H19 179°; C5-C7-C8-F9 117°	0.16
4	C1-C2-C3-C4 118°; C2-C3-C4-C5 178°; C3-C4-C5-O6 65°; C4-C5-O6-H19 -179°; C5-C7-C8-F9 122°	0.30
5	C1-C2-C3-C4 0°; C2-C3-C4-C5 180°; C3-C4-C5-O6 -180°; C4-C5-O6-H19 -180°; C5-C7-C8-F9 120°	0.82

C=CCC/C(O)=C\C(F)(F)F

conformer	shape	ΔE (kcal/mol)
1	C1-C2-C3-C4 -119°; C2-C3-C4-C5 61°; C3-C4-C5-O6 60°; C4-C5-O6-H19 -179°; C5-C7-C8-F9 59°	0.00
2	C1-C2-C3-C4 117°; C2-C3-C4-C5 -75°; C3-C4-C5-O6 60°; C4-C5-O6-H19 -17°; C5-C7-C8-F9 60°	0.15
3	C1-C2-C3-C4 114°; C2-C3-C4-C5 175°; C3-C4-C5-O6 -73°; C4-C5-O6-H19 177°; C5-C7-C8-F9 67°	0.17
4	C1-C2-C3-C4 119°; C2-C3-C4-C5 180°; C3-C4-C5-O6 73°; C4-C5-O6-H19 -178°; C5-C7-C8-F9 174°	0.18
5	C1-C2-C3-C4 121°; C2-C3-C4-C5 65°; C3-C4-C5-O6 59°; C4-C5-O6-H19 179°; C5-C7-C8-F9 60°	0.64